Geometry of COC(=O)/C=C/C(=O)CC(=O)OC, C8H10O5 (calculated, gas phase, Å, at the energy minimum):

23
COC(=O)/C=C/C(=O)CC(=O)OC C8H10O5
H 4.082 1.927 -0.264
C 0.075 -0.471 1.635
H 5.202 1.881 1.127
O 3.505 0.830 1.402
C 2.195 0.762 1.143
C -4.215 -0.894 -2.662
H 0.232 -0.637 -0.579
H 1.836 -0.474 2.847
O -0.650 -0.408 2.604
H -3.931 -1.839 -3.117
C -1.773 -0.664 0.030
H -5.286 -0.848 -2.505
C -2.290 -0.801 -1.351
C 4.167 1.961 0.818
C 1.580 -0.454 1.790
O 1.596 1.569 0.479
H 2.014 -1.339 1.319
O -1.613 -0.920 -2.342
C -0.459 -0.599 0.253
H -3.882 -0.078 -3.297
H 3.724 2.884 1.183
O -3.631 -0.776 -1.360
H -2.480 -0.611 0.845

Rotational constants (GHz): 1.758, 0.301, 0.269